Conformers of O=C[C@H](/C=C\Br)CCO, computed (gas phase, atoms numbered as in the SMILES, hydrogens last, ±0.1 kcal/mol)

conformer,shape,ΔE (kcal/mol)
1,O1-C2-C3-C4 8°; C2-C3-C4-C5 135°; C2-C3-C7-C8 -168°; C3-C7-C8-O9 64°; C7-C8-O9-H18 -90°,0.00
2,O1-C2-C3-C4 -12°; C2-C3-C4-C5 154°; C2-C3-C7-C8 69°; C3-C7-C8-O9 -62°; C7-C8-O9-H18 169°,0.91
3,O1-C2-C3-C4 126°; C2-C3-C4-C5 92°; C2-C3-C7-C8 -168°; C3-C7-C8-O9 61°; C7-C8-O9-H18 67°,1.54
4,O1-C2-C3-C4 -153°; C2-C3-C4-C5 139°; C2-C3-C7-C8 -52°; C3-C7-C8-O9 -50°; C7-C8-O9-H18 80°; hydrogen bond O9-H···O1 2.20 Å,1.66
5,O1-C2-C3-C4 5°; C2-C3-C4-C5 136°; C2-C3-C7-C8 -167°; C3-C7-C8-O9 -180°; C7-C8-O9-H18 176°,1.92